## Computed reaction energies (isolated molecules, 298.15 K, machine-learned potential, ±0.6 kcal/mol)

| reaction | type | ΔH (kcal/mol) |
| --- | --- | --- |
| CCN + NC(C(=O)O)C1CC1 → CCNC(=O)C(N)C1CC1 + O | reverse of the hydrolysis of the C(=O)-N bond | -9.0 |
| CCNC(=O)C(N)C1(Cl)CC1 + Cl → CCNC(=O)C(N)C1CC1 + ClCl | reverse of the chlorination of a saturated carbon | 29.7 |
| CCCC(N)C(=O)NCC → CCNC(=O)C(N)C1CC1 + [H][H] | reverse of the opening of the three-membered ring with hydrogen | 35.7 |
| CCNC(=O)C(N)C(C)C → CCNC(=O)C(N)C1CC1 + [H][H] | reverse of the opening of the three-membered ring with hydrogen | 37.4 |
| CCNC(=O)C(N)C=NC + O → CCNC(=O)C(N)C=O + CN | reverse of the imine formation with methylamine | 5.4 |
| CCNC(=O)C(N)C(=O)O + O → CCNC(=O)C(N)C=O + OO | reverse of the oxidation of the C(=O)-H group with hydrogen peroxide | 89.9 |
| CCNC(=O)C(N)C(O)O → CCNC(=O)C(N)C=O + O | reverse of the hydration of the carbonyl group | 10.4 |
| CCNC(C)=O + NCC=O → CCNC(=O)C(N)C=O + C | reverse of the exchange of groups with methane | -7.9 |
| CCCN + CCNC(C)=O → CCNC(=O)C(N)CC + C | reverse of the exchange of groups with methane | -7.2 |
| CCC(N)C(=O)O + CCN → CCNC(=O)C(N)CC + O | reverse of the hydrolysis of the C(=O)-N bond | -8.4 |
| CCNC(=O)C(N)(Cl)CC + Cl → CCNC(=O)C(N)CC + ClCl | reverse of the chlorination of a saturated carbon | 31.7 |
| CCNC(=O)C(N)CCCl + Cl → CCNC(=O)C(N)CC + ClCl | reverse of the chlorination of a saturated carbon | 28.9 |
| CCNC(=O)C(N)C(N)Cl + Cl → CCNC(=O)C(N)CN + ClCl | reverse of the chlorination of a saturated carbon | 34.4 |
| CCN + NCC(N)C(=O)O → CCNC(=O)C(N)CN + O | reverse of the hydrolysis of the C(=O)-N bond | -8.1 |
| CC(N)CN + CCNC=O → CCNC(=O)C(N)CN + C | reverse of the exchange of groups with methane | -11.3 |
| NCC(N)C(=O)NCCCl + Cl → CCNC(=O)C(N)CN + ClCl | reverse of the chlorination of a saturated carbon | 29.5 |
| CCNC(=O)C(N)(Cl)CO + Cl → CCNC(=O)C(N)CO + ClCl | reverse of the chlorination of a saturated carbon | 33.5 |
| CC(Cl)NC(=O)C(N)CO + Cl → CCNC(=O)C(N)CO + ClCl | reverse of the chlorination of a saturated carbon | 31.6 |
| CC(N)CO + CCNC=O → CCNC(=O)C(N)CO + C | reverse of the exchange of groups with methane | -10.7 |
| CCNC(=O)C(N)C=O + [H][H] → CCNC(=O)C(N)CO | reverse of the loss of hydrogen from the alcohol | -18.6 |
| CC(Cl)NC(=O)C(N)O + Cl → CCNC(=O)C(N)O + ClCl | reverse of the chlorination of a saturated carbon | 31.3 |
| CCN + NC(O)C(=O)O → CCNC(=O)C(N)O + O | reverse of the hydrolysis of the C(=O)-N bond | -11.0 |
| CC + CNC(=O)C(N)O → CCNC(=O)C(N)O + C | reverse of the exchange of groups with methane | -4.7 |
| CCNC(=O)C(N)(O)Cl + Cl → CCNC(=O)C(N)O + ClCl | reverse of the chlorination of a saturated carbon | 32.2 |